Proton affinities (calculated, isolated molecules, 298.15 K, ±0.02 eV)

**CSc1cc(=O)cco1**

ion formed: atom; proton affinity (eV)
C[SH+]c1cc(=O)cco1: S; 8.061

**O=Cc1cc(=O)cco1**

O=c1ccoc(C=[OH+])c1: O; 7.988

**O=c1ccoc(CO)c1**

O=c1ccoc(C[OH2+])c1: O; 7.708

**O=c1ccoc(S)c1**

O=c1ccoc([SH2+])c1: S; 7.480

**C#CCN(S)C(=O)O**

C#CCN(S)C(O)=[OH+]: O; 8.785
C#CCN([SH2+])C(=O)O: S; 7.979
C#CCN(S)C(=O)[OH2+]: O; 7.521

**C#CN(CCO)C(=O)O**

C#CN(CCO)C(O)=[OH+]: O; 9.052

**C#CN(S)C(=O)O**

C#CN(S)C(O)=[OH+]: O; 8.537
C#CN([SH2+])C(=O)O: S; 7.576
C#CN(S)C(=O)[OH2+]: O; 7.304

**C=CCNC(=O)O**

C=CCNC(O)=[OH+]: O; 8.926

**C=CN(C(N)=O)C(=O)O**

C=CN(C(=O)O)C(N)=[OH+]: O; 9.173

**C=CN(CCl)C(=O)O**

C=CN(CCl)C(O)=[OH+]: O; 8.513
C=CN(CCl)C(=O)[OH2+]: O; 7.332